Relaxed molecules, computed positions (Å). Atoms in the order of the SMILES, hydrogens last

**CS(=O)(=O)/N=C\C=C\C(N)=O**

Bonds of each atom but hydrogen, with their lengths:
C1: S2 1.753, H12 1.085, H13 1.084, H14 1.088
S2: C1 1.753, O3 1.432, O4 1.431, N5 1.675
O3: S2 1.432
O4: S2 1.431
N5: S2 1.675, C6 1.282
C6: N5 1.282, C7 1.458, H15 1.088
C7: C6 1.458, C8 1.339, H16 1.080
C8: C7 1.339, C9 1.492, H17 1.083
C9: C8 1.492, N10 1.358, O11 1.215
N10: C9 1.358, H18 1.004, H19 1.001
O11: C9 1.215

Double bonds: S2=O3, S2=O4, N5=C6, C7=C8, C9=O11

Positions:
C1 0.355 3.423 1.514
S2 0.550 1.809 0.857
O3 1.023 1.910 -0.491
O4 1.270 1.008 1.799
N5 -1.056 1.332 0.844
C6 -1.345 0.175 0.373
C7 -0.446 -0.830 -0.182
C8 -0.952 -1.943 -0.728
C9 -0.146 -3.051 -1.318
N10 1.117 -2.738 -1.708
O11 -0.615 -4.169 -1.404
H12 -0.269 4.001 0.840
H13 -0.094 3.344 2.498
H14 1.355 3.846 1.576
H15 -2.402 -0.084 0.379
H16 0.619 -0.654 -0.136
H17 -2.019 -2.130 -0.729
H18 1.645 -3.460 -2.165
H19 1.410 -1.787 -1.819

**N#CCC[C@@H](N)CC(=O)O**

Bonds of each atom but hydrogen, with their lengths:
N1: C2 1.157
C2: N1 1.157, C3 1.462
C3: C2 1.462, C4 1.529, H11 1.089, H12 1.088
C4: C3 1.529, C5 1.523, H13 1.091, H14 1.094
C5: C4 1.523, N6 1.458, C7 1.525, H15 1.093
N6: C5 1.458, H16 1.012, H17 1.014
C7: C5 1.525, C8 1.503, H18 1.093, H19 1.093
C8: C7 1.503, O9 1.204, O10 1.347
O9: C8 1.204
O10: C8 1.347, H20 0.965

Double bond: C8=O9
Triple bond: N1#C2

Positions:
N1 3.636 1.045 0.538
C2 2.706 0.816 1.187
C3 1.501 0.549 1.971
C4 0.238 0.839 1.160
C5 0.049 -0.149 0.016
N6 -0.130 -1.485 0.571
C7 -1.086 0.314 -0.892
C8 -1.261 -0.561 -2.102
O9 -0.564 -1.495 -2.405
O10 -2.313 -0.172 -2.848
H11 1.537 1.166 2.868
H12 1.507 -0.497 2.272
H13 0.274 1.859 0.774
H14 -0.624 0.775 1.830
H15 0.965 -0.176 -0.579
H16 -0.110 -2.167 -0.176
H17 -1.034 -1.560 1.024
H18 -2.035 0.339 -0.350
H19 -0.913 1.331 -1.253
H20 -2.346 -0.771 -3.604